Proton affinities (calculated, gas phase, 298.15 K, machine-learned potential, ±0.6 kcal/mol):

C=Cc1cccc(OCNC(C)=O)c1

ion formed: atom, proton affinity (kcal/mol)
C=Cc1cccc(OCNC(C)=[OH+])c1: O, 212.3

CCc1cncc(C(F)(F)F)c1

CCc1c[nH+]cc(C(F)(F)F)c1: N, 217.7